**Computed reaction energies (isolated molecules, 298.15 K, ±3 kJ/mol)**

reaction: heat of reaction (kJ/mol)
- O=C(O)c1cocn1 + nitric acid (O[N+](=O)[O-]) → O=C(O)c1ncoc1[N+](=O)[O-] + water (O): -62.6
- O=C(O)c1nc(CO)co1 + methylamine (CN) → CNC(=O)c1nc(CO)co1 + water (O): -47.2
- O=C(O)c1nc(Cc2ccccc2)co1 + chlorine (ClCl) → O=C(O)c1nc(C(Cl)c2ccccc2)co1 + hydrogen chloride (Cl): -110.4
- O=C(O)c1nc(Cl)co1 + methylamine (CN) → CNC(=O)c1nc(Cl)co1 + water (O): -49.5
- O=C(O)c1nc([N+](=O)[O-])co1 + chlorine (ClCl) → O=C(O)c1nc([N+](=O)[O-])c(Cl)o1 + hydrogen chloride (Cl): -94.4
- O=Cc1coc(C(F)(F)F)n1 + nitric acid (O[N+](=O)[O-]) → O=Cc1nc(C(F)(F)F)oc1[N+](=O)[O-] + water (O): -63.7
- O=Cc1coc(C2CC2)n1 + chlorine (ClCl) → O=Cc1coc(C2(Cl)CC2)n1 + hydrogen chloride (Cl): -104.4